Bond strengths, calculated (gas phase, 298.15 K, from a machine-learned potential, ±0.5 kcal/mol)

**Cc1cccc(S)c1Br**

{"bond": "C-C", "radicals_formed": "[CH3] (methyl radical) + Sc1ccc[c]c1Br", "bond_dissociation_enthalpy_kcal_per_mol": 104.5}
{"bond": "C-S", "radicals_formed": "Cc1ccc[c]c1Br + [SH] (sulfanyl radical)", "bond_dissociation_enthalpy_kcal_per_mol": 88.3}
{"bond": "C-Br", "radicals_formed": "Cc1[c]c(S)ccc1 + [Br] (bromine atom)", "bond_dissociation_enthalpy_kcal_per_mol": 82.3}
{"bond": "C-H", "radicals_formed": "[CH2]c1cccc(S)c1Br + [H] (hydrogen atom)", "bond_dissociation_enthalpy_kcal_per_mol": 90.5}
{"bond": "C-H", "radicals_formed": "Cc1[c]ccc(S)c1Br + [H] (hydrogen atom)", "bond_dissociation_enthalpy_kcal_per_mol": 113.1}
{"bond": "C-H", "radicals_formed": "Cc1c[c]cc(S)c1Br + [H] (hydrogen atom)", "bond_dissociation_enthalpy_kcal_per_mol": 113.1}
{"bond": "C-H", "radicals_formed": "Cc1cc[c]c(S)c1Br + [H] (hydrogen atom)", "bond_dissociation_enthalpy_kcal_per_mol": 113.3}
{"bond": "S-H", "radicals_formed": "Cc1cccc([S])c1Br + [H] (hydrogen atom)", "bond_dissociation_enthalpy_kcal_per_mol": 82.2}

**c1ccc(CC2CCCC(C3CC3)C2)cc1**

{"bond": "C-C", "radicals_formed": "[c]1ccccc1 (phenyl radical) + [CH2]C1CCCC(C2CC2)C1", "bond_dissociation_enthalpy_kcal_per_mol": 103.4}
{"bond": "C-C", "radicals_formed": "[CH2]c1ccccc1 (benzyl radical) + [CH]1CCCC(C2CC2)C1", "bond_dissociation_enthalpy_kcal_per_mol": 77.5}
{"bond": "C-C", "radicals_formed": "[CH]1CCCC(Cc2ccccc2)C1 + [CH]1CC1", "bond_dissociation_enthalpy_kcal_per_mol": 98.4}
{"bond": "C-H", "radicals_formed": "[c]1ccc(CC2CCCC(C3CC3)C2)cc1 + [H] (hydrogen atom)", "bond_dissociation_enthalpy_kcal_per_mol": 112.8}
{"bond": "C-H", "radicals_formed": "[c]1cccc(CC2CCCC(C3CC3)C2)c1 + [H] (hydrogen atom)", "bond_dissociation_enthalpy_kcal_per_mol": 112.4}
{"bond": "C-H", "radicals_formed": "[c]1ccccc1CC1CCCC(C2CC2)C1 + [H] (hydrogen atom)", "bond_dissociation_enthalpy_kcal_per_mol": 112.5}
{"bond": "C-H", "radicals_formed": "[CH](c1ccccc1)C1CCCC(C2CC2)C1 + [H] (hydrogen atom)", "bond_dissociation_enthalpy_kcal_per_mol": 88.4}
{"bond": "C-H", "radicals_formed": "c1ccc(C[C]2CCCC(C3CC3)C2)cc1 + [H] (hydrogen atom)", "bond_dissociation_enthalpy_kcal_per_mol": 97.4}
{"bond": "C-H", "radicals_formed": "[CH]1CCC(C2CC2)CC1Cc1ccccc1 + [H] (hydrogen atom)", "bond_dissociation_enthalpy_kcal_per_mol": 99.3}
{"bond": "C-H", "radicals_formed": "[CH]1CC(Cc2ccccc2)CC(C2CC2)C1 + [H] (hydrogen atom)", "bond_dissociation_enthalpy_kcal_per_mol": 98.8}
{"bond": "C-H", "radicals_formed": "[CH]1CCC(Cc2ccccc2)CC1C1CC1 + [H] (hydrogen atom)", "bond_dissociation_enthalpy_kcal_per_mol": 99.3}
{"bond": "C-H", "radicals_formed": "c1ccc(CC2CCC[C](C3CC3)C2)cc1 + [H] (hydrogen atom)", "bond_dissociation_enthalpy_kcal_per_mol": 96.0}
{"bond": "C-H", "radicals_formed": "c1ccc(CC2CCCC([C]3CC3)C2)cc1 + [H] (hydrogen atom)", "bond_dissociation_enthalpy_kcal_per_mol": 106.5}
{"bond": "C-H", "radicals_formed": "[CH]1CC1C1CCCC(Cc2ccccc2)C1 + [H] (hydrogen atom)", "bond_dissociation_enthalpy_kcal_per_mol": 108.7}
{"bond": "C-H", "radicals_formed": "[CH]1C(Cc2ccccc2)CCCC1C1CC1 + [H] (hydrogen atom)", "bond_dissociation_enthalpy_kcal_per_mol": 99.6}

**O=CCC(O)CC=O**

{"bond": "C-C", "radicals_formed": "[CH]=O (formyl radical) + [CH2]C(O)CC=O", "bond_dissociation_enthalpy_kcal_per_mol": 84.9}
{"bond": "C-C", "radicals_formed": "[CH2]C=O + O=CC[CH]O", "bond_dissociation_enthalpy_kcal_per_mol": 80.2}
{"bond": "C-O", "radicals_formed": "O=CC[CH]CC=O + [OH] (hydroxyl radical)", "bond_dissociation_enthalpy_kcal_per_mol": 97.4}
{"bond": "C-H", "radicals_formed": "O=[C]CC(O)CC=O + [H] (hydrogen atom)", "bond_dissociation_enthalpy_kcal_per_mol": 89.8}
{"bond": "C-H", "radicals_formed": "O=C[CH]C(O)CC=O + [H] (hydrogen atom)", "bond_dissociation_enthalpy_kcal_per_mol": 92.0}
{"bond": "C-H", "radicals_formed": "O=CC[C](O)CC=O + [H] (hydrogen atom)", "bond_dissociation_enthalpy_kcal_per_mol": 94.1}
{"bond": "O-H", "radicals_formed": "[O]C(CC=O)CC=O + [H] (hydrogen atom)", "bond_dissociation_enthalpy_kcal_per_mol": 108.8}

**NC1COC(CO)C1**

{"bond": "C-N", "radicals_formed": "[NH2] (amino radical) + OCC1C[CH]CO1", "bond_dissociation_enthalpy_kcal_per_mol": 86.2}
{"bond": "C-C", "radicals_formed": "NC1C[CH]OC1 + [CH2]O", "bond_dissociation_enthalpy_kcal_per_mol": 85.5}
{"bond": "C-O", "radicals_formed": "[CH2]C1CC(N)CO1 + [OH] (hydroxyl radical)", "bond_dissociation_enthalpy_kcal_per_mol": 98.3}
{"bond": "N-H", "radicals_formed": "[NH]C1COC(CO)C1 + [H] (hydrogen atom)", "bond_dissociation_enthalpy_kcal_per_mol": 101.5}
{"bond": "C-H", "radicals_formed": "N[C]1COC(CO)C1 + [H] (hydrogen atom)", "bond_dissociation_enthalpy_kcal_per_mol": 93.6}
{"bond": "C-H", "radicals_formed": "NC1[CH]OC(CO)C1 + [H] (hydrogen atom)", "bond_dissociation_enthalpy_kcal_per_mol": 95.2}
{"bond": "C-H", "radicals_formed": "NC1CO[C](CO)C1 + [H] (hydrogen atom)", "bond_dissociation_enthalpy_kcal_per_mol": 94.0}
{"bond": "C-H", "radicals_formed": "NC1COC([CH]O)C1 + [H] (hydrogen atom)", "bond_dissociation_enthalpy_kcal_per_mol": 92.8}
{"bond": "O-H", "radicals_formed": "NC1COC(C[O])C1 + [H] (hydrogen atom)", "bond_dissociation_enthalpy_kcal_per_mol": 107.9}
{"bond": "C-H", "radicals_formed": "NC1[CH]C(CO)OC1 + [H] (hydrogen atom)", "bond_dissociation_enthalpy_kcal_per_mol": 100.4}

**CCN=CCC#N**

{"bond": "C-C", "radicals_formed": "[CH3] (methyl radical) + [CH2]N=CCC#N", "bond_dissociation_enthalpy_kcal_per_mol": 78.9}
{"bond": "C-N", "radicals_formed": "[CH2]C (ethyl radical) + [N]=CCC#N", "bond_dissociation_enthalpy_kcal_per_mol": 77.5}
{"bond": "C-C", "radicals_formed": "[CH]=NCC + [CH2]C#N", "bond_dissociation_enthalpy_kcal_per_mol": 81.8}
{"bond": "C-C", "radicals_formed": "[CH2]C=NCC + [C]#N", "bond_dissociation_enthalpy_kcal_per_mol": 108.2}
{"bond": "C-H", "radicals_formed": "[CH2]CN=CCC#N + [H] (hydrogen atom)", "bond_dissociation_enthalpy_kcal_per_mol": 102.4}
{"bond": "C-H", "radicals_formed": "C[CH]N=CCC#N + [H] (hydrogen atom)", "bond_dissociation_enthalpy_kcal_per_mol": 85.6}
{"bond": "C-H", "radicals_formed": "CCN=[C]CC#N + [H] (hydrogen atom)", "bond_dissociation_enthalpy_kcal_per_mol": 98.6}
{"bond": "C-H", "radicals_formed": "CCN=C[CH]C#N + [H] (hydrogen atom)", "bond_dissociation_enthalpy_kcal_per_mol": 84.6}

**COC(=O)CC(F)CO**

{"bond": "C-O", "radicals_formed": "[CH3] (methyl radical) + [O]C(=O)CC(F)CO", "bond_dissociation_enthalpy_kcal_per_mol": 89.3}
{"bond": "C-O", "radicals_formed": "C[O] (methoxy radical) + O=[C]CC(F)CO", "bond_dissociation_enthalpy_kcal_per_mol": 101.2}
{"bond": "C-C", "radicals_formed": "CO[C]=O + [CH2]C(F)CO", "bond_dissociation_enthalpy_kcal_per_mol": 94.4}
{"bond": "C-C", "radicals_formed": "[CH2]C(=O)OC + OC[CH]F", "bond_dissociation_enthalpy_kcal_per_mol": 89.1}
{"bond": "C-F", "radicals_formed": "COC(=O)C[CH]CO + [F] (fluorine atom)", "bond_dissociation_enthalpy_kcal_per_mol": 113.8}
{"bond": "C-C", "radicals_formed": "COC(=O)C[CH]F + [CH2]O", "bond_dissociation_enthalpy_kcal_per_mol": 90.5}
{"bond": "C-O", "radicals_formed": "[CH2]C(F)CC(=O)OC + [OH] (hydroxyl radical)", "bond_dissociation_enthalpy_kcal_per_mol": 96.2}
{"bond": "C-H", "radicals_formed": "[CH2]OC(=O)CC(F)CO + [H] (hydrogen atom)", "bond_dissociation_enthalpy_kcal_per_mol": 99.7}
{"bond": "C-H", "radicals_formed": "COC(=O)[CH]C(F)CO + [H] (hydrogen atom)", "bond_dissociation_enthalpy_kcal_per_mol": 96.5}
{"bond": "C-H", "radicals_formed": "COC(=O)C[C](F)CO + [H] (hydrogen atom)", "bond_dissociation_enthalpy_kcal_per_mol": 99.1}
{"bond": "C-H", "radicals_formed": "COC(=O)CC(F)[CH]O + [H] (hydrogen atom)", "bond_dissociation_enthalpy_kcal_per_mol": 95.8}
{"bond": "O-H", "radicals_formed": "COC(=O)CC(F)C[O] + [H] (hydrogen atom)", "bond_dissociation_enthalpy_kcal_per_mol": 106.6}

**Fc1ccc(C=CCBr)cc1**

{"bond": "C-F", "radicals_formed": "[F] (fluorine atom) + BrCC=Cc1cc[c]cc1", "bond_dissociation_enthalpy_kcal_per_mol": 126.6}
{"bond": "C-C", "radicals_formed": "Fc1cc[c]cc1 + [CH]=CCBr", "bond_dissociation_enthalpy_kcal_per_mol": 118.1}
{"bond": "C-C", "radicals_formed": "[CH]=Cc1ccc(F)cc1 + [CH2]Br", "bond_dissociation_enthalpy_kcal_per_mol": 101.1}
{"bond": "C-Br", "radicals_formed": "[CH2]C=Cc1ccc(F)cc1 + [Br] (bromine atom)", "bond_dissociation_enthalpy_kcal_per_mol": 52.0}
{"bond": "C-H", "radicals_formed": "Fc1[c]cc(C=CCBr)cc1 + [H] (hydrogen atom)", "bond_dissociation_enthalpy_kcal_per_mol": 115.2}
{"bond": "C-H", "radicals_formed": "Fc1c[c]c(C=CCBr)cc1 + [H] (hydrogen atom)", "bond_dissociation_enthalpy_kcal_per_mol": 112.4}
{"bond": "C-H", "radicals_formed": "Fc1ccc([C]=CCBr)cc1 + [H] (hydrogen atom)", "bond_dissociation_enthalpy_kcal_per_mol": 104.6}
{"bond": "C-H", "radicals_formed": "Fc1ccc(C=[C]CBr)cc1 + [H] (hydrogen atom)", "bond_dissociation_enthalpy_kcal_per_mol": 107.2}
{"bond": "C-H", "radicals_formed": "Fc1ccc(C=C[CH]Br)cc1 + [H] (hydrogen atom)", "bond_dissociation_enthalpy_kcal_per_mol": 81.6}

**COC(=O)C1CCN(S)C1**

{"bond": "C-O", "radicals_formed": "[CH3] (methyl radical) + [O]C(=O)C1CCN(S)C1", "bond_dissociation_enthalpy_kcal_per_mol": 87.8}
{"bond": "C-O", "radicals_formed": "C[O] (methoxy radical) + O=[C]C1CCN(S)C1", "bond_dissociation_enthalpy_kcal_per_mol": 100.7}
{"bond": "C-C", "radicals_formed": "CO[C]=O + SN1C[CH]CC1", "bond_dissociation_enthalpy_kcal_per_mol": 91.1}
{"bond": "N-S", "radicals_formed": "COC(=O)C1CC[N]C1 + [SH] (sulfanyl radical)", "bond_dissociation_enthalpy_kcal_per_mol": 59.7}
{"bond": "C-H", "radicals_formed": "[CH2]OC(=O)C1CCN(S)C1 + [H] (hydrogen atom)", "bond_dissociation_enthalpy_kcal_per_mol": 99.5}
{"bond": "C-H", "radicals_formed": "COC(=O)[C]1CCN(S)C1 + [H] (hydrogen atom)", "bond_dissociation_enthalpy_kcal_per_mol": 90.2}
{"bond": "C-H", "radicals_formed": "COC(=O)C1[CH]CN(S)C1 + [H] (hydrogen atom)", "bond_dissociation_enthalpy_kcal_per_mol": 98.8}
{"bond": "C-H", "radicals_formed": "COC(=O)C1C[CH]N(S)C1 + [H] (hydrogen atom)", "bond_dissociation_enthalpy_kcal_per_mol": 94.2}
{"bond": "S-H", "radicals_formed": "COC(=O)C1CCN([S])C1 + [H] (hydrogen atom)", "bond_dissociation_enthalpy_kcal_per_mol": 69.6}
{"bond": "C-H", "radicals_formed": "COC(=O)C1[CH]N(S)CC1 + [H] (hydrogen atom)", "bond_dissociation_enthalpy_kcal_per_mol": 91.4}